Bonds broken and formed, calculated (gas phase, 298.15 K, bond dissociation enthalpies in kcal/mol, machine-learned potential, ±0.5 kcal/mol)

COc1csnn1 + hydrogen ([H][H]) -> methane (C) + Oc1csnn1
Broken: C-O in COc1csnn1 63.1, H-H in hydrogen ([H][H]) 104.1
Formed: C-H in methane (C) 104.7, O-H in Oc1csnn1 86.3
ΔH = 167.2 - 191.0 = -23.8 kcal/mol

CNc1ccco1 + bromine (BrBr) -> CNBr + 2-bromofuran (Brc1ccco1)
Broken: N-C in CNc1ccco1 108.3, Br-Br in bromine (BrBr) 46.0
Formed: N-Br in CNBr 49.5, C-Br in 2-bromofuran (Brc1ccco1) 85.9
ΔH = 154.3 - 135.4 = 18.9 kcal/mol